## Isomers (computed, gas phase, 298.15 K)

### C9H14O (±0.5 kcal/mol)

| isomer | enthalpy above the lowest of these (kcal/mol) |
| --- | --- |
| OCC[C@@H]1C=C1C1CCC1 | 52.0 |
| C#CCC[C@@H](CO)C1CC1 | 36.5 |
| C#C[C@@H](CO)CC1CCC1 | 34.6 |
| CC#C[C@@H]1CC[C@H]1CCO | 27.6 |
| C#C[C@@H]1CCCCCCO1 | 27.0 |
| C=CCC(=C)/C=C/CCO | 13.6 |
| C=CC[C@@H](CC=O)C(=C)C | 5.4 |
| C=CCC(=O)/C=C/CCC | 0.0 |

### C10H16O2 (±0.2 kcal/mol)

| isomer | enthalpy above the lowest of these (kcal/mol) |
| --- | --- |
| CC(C)/C(O)=C\C(=O)CC1CC1 | 10.8 |
| CC(C)/C(O)=C/C(=O)CC1CC1 | 0.0 |

### C9H18S2Si (±0.2 kcal/mol)

| isomer | enthalpy above the lowest of these (kcal/mol) |
| --- | --- |
| C=C[C@@H](SC)S/C=C\[Si](C)(C)C | 1.3 |
| C=C[C@@H](SC)S/C=C/[Si](C)(C)C | 0.0 |

### C8H16F3NSi (±0.2 kcal/mol)

| isomer | enthalpy above the lowest of these (kcal/mol) |
| --- | --- |
| C[C@@H]1CN([Si](C)(C)C)[C@@H]1C(F)(F)F | 1.6 |
| C[C@@H]1CN([Si](C)(C)C)[C@H]1C(F)(F)F | 0.0 |

### C8H12O2S (±0.2 kcal/mol)

| isomer | enthalpy above the lowest of these (kcal/mol) |
| --- | --- |
| C=CC[C@@H](O)/C=C\C(=O)SC | 1.0 |
| C=CC[C@@H](O)/C=C/C(=O)SC | 0.0 |

### C13H18O2S (±0.3 kcal/mol)

| isomer | enthalpy above the lowest of these (kcal/mol) |
| --- | --- |
| CC(C)C/C=C\c1cccc(S(C)(=O)=O)c1 | 1.8 |
| CC(C)C/C=C/c1cccc(S(C)(=O)=O)c1 | 0.0 |

### C9H19OP (±0.2 kcal/mol)

| isomer | enthalpy above the lowest of these (kcal/mol) |
| --- | --- |
| CP(C)/C=C\[C@@H](O)C(C)(C)C | 0.5 |
| CP(C)/C=C/[C@@H](O)C(C)(C)C | 0.0 |

### C11H15BrFN3O3 (±0.3 kcal/mol)

| isomer | enthalpy above the lowest of these (kcal/mol) |
| --- | --- |
| N[C@@H](O[C@@H](O)c1cnc(CO)c(F)n1)[C@H]1CC[C@H]1Br | 2.2 |
| N[C@@H](O[C@H](O)c1cnc(CO)c(F)n1)[C@@H]1CC[C@@H]1Br | 1.7 |
| N[C@@H](O[C@@H](O)c1cnc(CO)c(F)n1)[C@@H]1CC[C@H]1Br | 0.1 |
| N[C@@H](O[C@H](O)c1cnc(CO)c(F)n1)[C@H]1CC[C@@H]1Br | 0.0 |